# Electron affinities of radicals, computed (isolated molecules, 298.15 K, ±0.5 kcal/mol)

radical: anion, electron affinity (kcal/mol)
N#Cc1nc([S])cs1: N#Cc1nc([S-])cs1, 68.7